Computed bonds broken and formed (isolated molecules, 298.15 K, bond dissociation enthalpies in kcal/mol, ±0.4 kcal/mol):

C=C(C)[N+](=O)[O-] + [H][H] → C=C[N+](=O)[O-] + C: ΔH -7.9 kcal/mol
  broken: C-C in C=C(C)[N+](=O)[O-] 109.4, H-H in [H][H] 104.1
  formed: C-H in C=C[N+](=O)[O-] 116.7, C-H in C 104.7